Calculated reaction enthalpies from bond strengths (isolated molecules, 298.15 K, bond dissociation enthalpies in kJ/mol, machine-learned potential, ±1.8 kJ/mol):

COC(F)Cl + hydrogen chloride (Cl) → COC(Cl)Cl + hydrogen fluoride (F); broken C-F in COC(F)Cl 483.7, Cl-H in hydrogen chloride (Cl) 431.1; formed C-Cl in COC(Cl)Cl 333.3, F-H in hydrogen fluoride (F) 570.3; ΔH 914.8 - 903.6 = 11.2 kJ/mol